Relaxed molecules: computed positions (nm); atoms in the order of the SMILES, hydrogens last

C=C/C=C\[C@@H](OC=C)c1ccc([N+](=O)[O-])cc1

Bonds of each atom but hydrogen, with their lengths:
C1: C2 0.1340, H18 0.1081, H19 0.1079
C2: C1 0.1340, C3 0.1455, H20 0.1083
C3: C2 0.1455, C4 0.1341, H21 0.1084
C4: C3 0.1341, C5 0.1502, H22 0.1085
C5: C4 0.1502, O6 0.1420, C9 0.1515, H23 0.1093
O6: C5 0.1420, C7 0.1360
C7: O6 0.1360, C8 0.1332, H24 0.1081
C8: C7 0.1332, H25 0.1077, H26 0.1079
C9: C5 0.1515, C10 0.1396, C17 0.1392
C10: C9 0.1396, C11 0.1384, H27 0.1082
C11: C10 0.1384, C12 0.1388, H28 0.1078
C12: C11 0.1388, N13 0.1468, C16 0.1383
N13: C12 0.1468, O14 0.1223, O15 0.1222
O14: N13 0.1223
O15: N13 0.1222
C16: C12 0.1383, C17 0.1391, H29 0.1078
C17: C9 0.1392, C16 0.1391, H30 0.1078

Angles: C1–C2–C3 123°, C2–C3–C4 126°, C3–C4–C5 126°, C4–C5–O6 111°, C4–C5–C9 111°, O6–C5–C9 108°, C5–O6–C7 117°, O6–C7–C8 128°, C5–C9–C10 119°, C5–C9–C17 122°, C10–C9–C17 120°, C9–C10–C11 121°, C10–C11–C12 118°, C11–C12–N13 119°, C11–C12–C16 122°, N13–C12–C16 119°, C12–N13–O14 118°, C12–N13–O15 118°, O14–N13–O15 125°, C12–C16–C17 119°, C9–C17–C16 120°

C5 [C@@H]: H23, O6, C9 clockwise seen from C4
C3=C4 Z: C2 and C5 on the same side

30
C=C/C=C\[C@@H](OC=C)c1ccc([N+](=O)[O-])cc1
C 0.2598 0.1993 -0.2757
C 0.1555 0.1448 -0.2117
C 0.1217 0.0037 -0.2227
C 0.0211 -0.0589 -0.1600
C -0.0753 0.0026 -0.0626
O -0.2076 -0.0417 -0.0888
C -0.2714 0.0143 -0.1950
C -0.2250 0.1046 -0.2813
C -0.0403 -0.0374 0.0793
C 0.0851 -0.0022 0.1296
C 0.1214 -0.0353 0.2590
C 0.0304 -0.1052 0.3371
N 0.0681 -0.1413 0.4743
O -0.0142 -0.2015 0.5418
O 0.1793 -0.1087 0.5130
C -0.0943 -0.1421 0.2899
C -0.1295 -0.1075 0.1599
H 0.3243 0.1392 -0.3383
H 0.2828 0.3043 -0.2666
H 0.0937 0.2082 -0.1493
H 0.1850 -0.0548 -0.2884
H 0.0060 -0.1651 -0.1761
H -0.0733 0.1117 -0.0689
H -0.3719 -0.0248 -0.2018
H -0.1247 0.1438 -0.2797
H -0.2918 0.1390 -0.3587
H 0.1553 0.0509 0.0666
H 0.2177 -0.0088 0.2996
H -0.1616 -0.1965 0.3541
H -0.2264 -0.1346 0.1212

CC(=O)C/C=C\[C@@H](C=O)c1ccncc1

Bonds of each atom but hydrogen, with their lengths:
C1: C2 0.1503, H16 0.1092, H17 0.1085, H18 0.1090
C2: C1 0.1503, O3 0.1213, C4 0.1519
O3: C2 0.1213
C4: C2 0.1519, C5 0.1509, H19 0.1091, H20 0.1088
C5: C4 0.1509, C6 0.1335, H21 0.1083
C6: C5 0.1335, C7 0.1501, H22 0.1082
C7: C6 0.1501, C8 0.1519, C10 0.1515, H23 0.1093
C8: C7 0.1519, O9 0.1204, H24 0.1105
O9: C8 0.1204
C10: C7 0.1515, C11 0.1393, C15 0.1390
C11: C10 0.1393, C12 0.1388, H25 0.1084
C12: C11 0.1388, N13 0.1336, H26 0.1082
N13: C12 0.1336, C14 0.1335
C14: N13 0.1335, C15 0.1391, H27 0.1082
C15: C10 0.1390, C14 0.1391, H28 0.1081

Angles: C1–C2–O3 122°, C1–C2–C4 117°, O3–C2–C4 121°, C2–C4–C5 110°, C4–C5–C6 125°, C5–C6–C7 125°, C6–C7–C8 112°, C6–C7–C10 111°, C8–C7–C10 108°, C7–C8–O9 125°, C7–C10–C11 121°, C7–C10–C15 122°, C11–C10–C15 118°, C10–C11–C12 119°, C11–C12–N13 124°, C12–N13–C14 117°, N13–C14–C15 124°, C10–C15–C14 119°

C7 [C@@H]: H23, C8, C10 clockwise seen from C6
C5=C6 Z: C4 and C7 on the same side

28
CC(=O)C/C=C\[C@@H](C=O)c1ccncc1
C -0.0837 -0.2084 -0.2695
C -0.1257 -0.1874 -0.1267
O -0.2152 -0.1115 -0.0961
C -0.0481 -0.2636 -0.0207
C 0.0893 -0.2038 -0.0027
C 0.1157 -0.0913 0.0642
C 0.0137 -0.0033 0.1303
C 0.0386 0.0095 0.2796
O 0.1307 -0.0414 0.3381
C 0.0147 0.1356 0.0698
C 0.1217 0.2220 0.0918
C 0.1202 0.3478 0.0331
N 0.0208 0.3923 -0.0442
C -0.0815 0.3090 -0.0644
C -0.0895 0.1811 -0.0102
H -0.1051 -0.3114 -0.2986
H -0.1370 -0.1401 -0.3348
H 0.0239 -0.1937 -0.2792
H -0.0384 -0.3679 -0.0511
H -0.1056 -0.2601 0.0716
H 0.1722 -0.2564 -0.0484
H 0.2185 -0.0584 0.0722
H -0.0870 -0.0439 0.1181
H -0.0350 0.0723 0.3329
H 0.2055 0.1924 0.1538
H 0.2024 0.4163 0.0492
H -0.1615 0.3464 -0.1270
H -0.1746 0.1178 -0.0313

C=C[C@@H](S/C=C\[SiH3])[C@@H]1CO1

Bonds of each atom but hydrogen, with their lengths:
C1: C2 0.1333, H11 0.1080, H12 0.1081
C2: C1 0.1333, C3 0.1498, H13 0.1083
C3: C2 0.1498, S4 0.1829, C8 0.1502, H14 0.1092
S4: C3 0.1829, C5 0.1751
C5: S4 0.1751, C6 0.1342, H15 0.1084
C6: C5 0.1342, Si7 0.1859, H16 0.1085
Si7: C6 0.1859, H17 0.1476, H18 0.1477, H19 0.1476
C8: C3 0.1502, C9 0.1457, O10 0.1429, H20 0.1085
C9: C8 0.1457, O10 0.1433, H21 0.1084, H22 0.1081
O10: C8 0.1429, C9 0.1433

Angles: C1–C2–C3 125°, C2–C3–S4 111°, C2–C3–C8 114°, S4–C3–C8 110°, C3–S4–C5 101°, S4–C5–C6 123°, C5–C6–Si7 125°, C3–C8–C9 121°, C3–C8–O10 116°, C9–C8–O10 60°, C8–C9–O10 59°, C8–O10–C9 61°

C3 [C@@H]: H14, S4, C8 clockwise seen from C2
C5=C6 Z: S4 and Si7 on the same side

22
C=C[C@@H](S/C=C\[SiH3])[C@@H]1CO1
C -0.2029 0.0891 -0.2065
C -0.1619 -0.0302 -0.1635
C -0.1279 -0.0628 -0.0213
S 0.0400 -0.1341 -0.0085
C 0.1357 -0.0042 -0.0764
C 0.2641 0.0160 -0.0429
Si 0.3550 -0.0787 0.0888
C -0.1414 0.0527 0.0737
C -0.1902 0.0330 0.2096
O -0.2750 0.0893 0.1087
H -0.2257 0.1048 -0.3109
H -0.2173 0.1724 -0.1392
H -0.1504 -0.1120 -0.2335
H -0.1919 -0.1443 0.0133
H 0.0854 0.0550 -0.1520
H 0.3160 0.0940 -0.0977
H 0.4959 -0.0349 0.0897
H 0.3506 -0.2241 0.0634
H 0.2951 -0.0527 0.2212
H -0.0755 0.1368 0.0546
H -0.2176 -0.0668 0.2417
H -0.1603 0.1017 0.2875

C#CCCC(=O)/C=C(/O)[C@@H]1CO1

Bonds of each atom but hydrogen, with their lengths:
C1: C2 0.1205, H13 0.1061
C2: C1 0.1205, C3 0.1462
C3: C2 0.1462, C4 0.1523, H14 0.1089, H15 0.1089
C4: C3 0.1523, C5 0.1514, H16 0.1093, H17 0.1093
C5: C4 0.1514, O6 0.1223, C7 0.1460
O6: C5 0.1223
C7: C5 0.1460, C8 0.1347, H18 0.1081
C8: C7 0.1347, O9 0.1341, C10 0.1489
O9: C8 0.1341, H19 0.0971
C10: C8 0.1489, C11 0.1464, O12 0.1439, H20 0.1077
C11: C10 0.1464, O12 0.1435, H21 0.1080, H22 0.1081
O12: C10 0.1439, C11 0.1435

Angles: C1–C2–C3 179°, C2–C3–C4 112°, C3–C4–C5 112°, C4–C5–O6 121°, C4–C5–C7 115°, O6–C5–C7 124°, C5–C7–C8 123°, C7–C8–O9 120°, C7–C8–C10 126°, O9–C8–C10 114°, C8–C10–C11 119°, C8–C10–O12 112°, C11–C10–O12 59°, C10–C11–O12 59°, C10–O12–C11 61°

C7=C8 E: C5 and O9 on opposite sides

22
C#CCCC(=O)/C=C(/O)[C@@H]1CO1
C 0.2433 -0.3044 0.3544
C 0.1645 -0.2290 0.3031
C 0.0707 -0.1378 0.2379
C 0.1124 -0.1074 0.0946
C 0.0153 -0.0147 0.0246
O -0.0849 0.0259 0.0818
C 0.0499 0.0202 -0.1129
C -0.0190 0.1106 -0.1852
O 0.0151 0.1359 -0.3124
C -0.1357 0.1893 -0.1367
C -0.2641 0.1754 -0.2057
O -0.1789 0.2878 -0.2323
H 0.3120 -0.3707 0.4007
H 0.0640 -0.0451 0.2946
H -0.0292 -0.1811 0.2384
H 0.2119 -0.0622 0.0920
H 0.1200 -0.1995 0.0363
H 0.1350 -0.0278 -0.1591
H -0.0404 0.2103 -0.3409
H -0.1348 0.2208 -0.0337
H -0.3550 0.1992 -0.1524
H -0.2723 0.1047 -0.2871

C=C(/C=C/C#CC)CC#N

Bonds of each atom but hydrogen, with their lengths:
C1: C2 0.1340, H11 0.1078, H12 0.1081
C2: C1 0.1340, C3 0.1457, C8 0.1511
C3: C2 0.1457, C4 0.1346, H13 0.1083
C4: C3 0.1346, C5 0.1421, H14 0.1083
C5: C4 0.1421, C6 0.1208
C6: C5 0.1208, C7 0.1459
C7: C6 0.1459, H15 0.1089, H16 0.1089, H17 0.1088
C8: C2 0.1511, C9 0.1460, H18 0.1091, H19 0.1091
C9: C8 0.1460, N10 0.1156
N10: C9 0.1156

Angles: C1–C2–C3 121°, C1–C2–C8 123°, C3–C2–C8 117°, C2–C3–C4 125°, C3–C4–C5 123°, C4–C5–C6 179°, C5–C6–C7 180°, C2–C8–C9 113°, C8–C9–N10 180°

C3=C4 E: C2 and C5 on opposite sides

19
C=C(/C=C/C#CC)CC#N
C -0.2457 -0.1667 -0.0327
C -0.1399 -0.0944 -0.0720
C -0.0503 -0.0349 0.0263
C 0.0581 0.0396 -0.0025
C 0.1426 0.0959 0.0969
C 0.2160 0.1450 0.1794
C 0.3040 0.2041 0.2797
C -0.1073 -0.0706 -0.2176
C -0.2015 -0.1340 -0.3094
N -0.2763 -0.1845 -0.3816
H -0.3134 -0.2118 -0.1035
H -0.2652 -0.1813 0.0726
H -0.0747 -0.0530 0.1302
H 0.0852 0.0596 -0.1054
H 0.2698 0.1796 0.3801
H 0.4057 0.1668 0.2683
H 0.3063 0.3124 0.2698
H -0.0073 -0.1081 -0.2401
H -0.1061 0.0365 -0.2385

C[S@@](=O)[C@@H](C=O)/C=C/c1ccc([N+](=O)[O-])cc1

Bonds of each atom but hydrogen, with their lengths:
C1: S2 0.1796, H18 0.1087, H19 0.1087, H20 0.1087
S2: C1 0.1796, O3 0.1478, C4 0.1865
O3: S2 0.1478
C4: S2 0.1865, C5 0.1507, C7 0.1485, H21 0.1091
C5: C4 0.1507, O6 0.1208, H22 0.1098
O6: C5 0.1208
C7: C4 0.1485, C8 0.1339, H23 0.1083
C8: C7 0.1339, C9 0.1466, H24 0.1086
C9: C8 0.1466, C10 0.1398, C17 0.1402
C10: C9 0.1398, C11 0.1387, H25 0.1081
C11: C10 0.1387, C12 0.1384, H26 0.1079
C12: C11 0.1384, N13 0.1468, C16 0.1387
N13: C12 0.1468, O14 0.1221, O15 0.1222
O14: N13 0.1221
O15: N13 0.1222
C16: C12 0.1387, C17 0.1385, H27 0.1079
C17: C9 0.1402, C16 0.1385, H28 0.1079

Angles: C1–S2–O3 107°, C1–S2–C4 98°, O3–S2–C4 107°, S2–C4–C5 107°, S2–C4–C7 110°, C5–C4–C7 115°, C4–C5–O6 123°, C4–C7–C8 123°, C7–C8–C9 126°, C8–C9–C10 119°, C8–C9–C17 123°, C10–C9–C17 119°, C9–C10–C11 121°, C10–C11–C12 118°, C11–C12–N13 119°, C11–C12–C16 122°, N13–C12–C16 119°, C12–N13–O14 118°, C12–N13–O15 118°, O14–N13–O15 125°, C12–C16–C17 119°, C9–C17–C16 121°

C4 [C@@H]: H21, C5, C7 clockwise seen from S2
C7=C8 E: C4 and C9 on opposite sides

28
C[S@@](=O)[C@@H](C=O)/C=C/c1ccc([N+](=O)[O-])cc1
C -0.1441 -0.0236 -0.3398
S -0.1356 0.1517 -0.3015
O -0.2339 0.2193 -0.3887
C -0.2104 0.1440 -0.1308
C -0.3529 0.0973 -0.1461
O -0.3882 -0.0150 -0.1190
C -0.1263 0.0585 -0.0432
C -0.0119 0.1015 0.0115
C 0.0784 0.0225 0.0957
C 0.2035 0.0757 0.1283
C 0.2936 0.0049 0.2064
C 0.2565 -0.1202 0.2526
N 0.3506 -0.1959 0.3360
O 0.3143 -0.3049 0.3774
O 0.4594 -0.1451 0.3587
C 0.1329 -0.1760 0.2234
C 0.0442 -0.1042 0.1450
H -0.2467 -0.0588 -0.3328
H -0.1082 -0.0318 -0.4421
H -0.0786 -0.0788 -0.2728
H -0.2087 0.2492 -0.1019
H -0.4228 0.1707 -0.1883
H -0.1613 -0.0431 -0.0294
H 0.0197 0.2037 -0.0074
H 0.2306 0.1736 0.0913
H 0.3905 0.0449 0.2319
H 0.1078 -0.2734 0.2625
H -0.0526 -0.1466 0.1233

CP(C)[C@@H]1O[C@@H]1F

Bonds of each atom but hydrogen, with their lengths:
C1: P2 0.1830, H8 0.1090, H9 0.1088, H10 0.1087
P2: C1 0.1830, C3 0.1839, C4 0.1833
C3: P2 0.1839, H11 0.1089, H12 0.1089, H13 0.1091
C4: P2 0.1833, O5 0.1473, C6 0.1452, H14 0.1087
O5: C4 0.1473, C6 0.1383
C6: C4 0.1452, O5 0.1383, F7 0.1356, H15 0.1082
F7: C6 0.1356

Angles: C1–P2–C3 99°, C1–P2–C4 102°, C3–P2–C4 97°, P2–C4–O5 121°, P2–C4–C6 126°, O5–C4–C6 56°, C4–O5–C6 61°, C4–C6–O5 63°, C4–C6–F7 120°, O5–C6–F7 116°

15
CP(C)[C@@H]1O[C@@H]1F
C -0.0603 -0.0185 -0.1562
P -0.0987 -0.0502 0.0199
C -0.1479 0.1198 0.0698
C 0.0678 -0.0470 0.0965
O 0.1771 0.0310 0.0359
C 0.1882 -0.1067 0.0414
F 0.1827 -0.1706 -0.0781
H -0.1522 0.0161 -0.2035
H 0.0169 0.0574 -0.1673
H -0.0283 -0.1100 -0.2053
H -0.2442 0.1432 0.0247
H -0.1595 0.1246 0.1780
H -0.0745 0.1940 0.0381
H 0.0643 -0.0362 0.2046
H 0.2686 -0.1473 0.1014

CCNC(=S)N[SiH3]

Bonds of each atom but hydrogen, with their lengths:
C1: C2 0.1518, H8 0.1089, H9 0.1090, H10 0.1088
C2: C1 0.1518, N3 0.1453, H11 0.1089, H12 0.1088
N3: C2 0.1453, C4 0.1346, H13 0.1005
C4: N3 0.1346, S5 0.1669, N6 0.1362
S5: C4 0.1669
N6: C4 0.1362, Si7 0.1751, H14 0.1010
Si7: N6 0.1751, H15 0.1468, H16 0.1480, H17 0.1467

Angles: C1–C2–N3 113°, C2–N3–C4 124°, N3–C4–S5 124°, N3–C4–N6 117°, S5–C4–N6 119°, C4–N6–Si7 121°

17
CCNC(=S)N[SiH3]
C 0.1121 -0.0249 0.2460
C 0.1338 0.0752 0.1339
N 0.0187 0.0864 0.0460
C -0.0044 0.0042 -0.0580
S 0.0997 -0.1164 -0.1076
N -0.1206 0.0233 -0.1264
Si -0.1608 -0.0752 -0.2655
H 0.0275 0.0039 0.3082
H 0.2007 -0.0302 0.3093
H 0.0934 -0.1237 0.2044
H 0.1538 0.1746 0.1735
H 0.2183 0.0455 0.0722
H -0.0538 0.1511 0.0718
H -0.1816 0.0979 -0.0962
H -0.0661 -0.0577 -0.3763
H -0.2914 -0.0172 -0.3042
H -0.1792 -0.2166 -0.2310